**Computed bonds broken and formed (isolated molecules, 298.15 K, bond dissociation enthalpies in kJ/mol, from a machine-learned potential, ±2 kJ/mol)**

C=C(C)CC(=O)ON=CC + ClCl → C=C(CCl)CC(=O)ON=CC + Cl; broken C-H in C=C(C)CC(=O)ON=CC 373, Cl-Cl in ClCl 242; formed C-Cl in C=C(CCl)CC(=O)ON=CC 302, H-Cl in Cl 431; ΔH 615 - 733 = -118 kJ/mol

CC#Cc1c[nH]c2ccccc12 + F → Fc1c[nH]c2ccccc12 + C#CC; broken C-C in CC#Cc1c[nH]c2ccccc12 618, F-H in F 570; formed C-F in Fc1c[nH]c2ccccc12 533, C-H in C#CC 558; ΔH 1188 - 1091 = 97 kJ/mol